Conformers (computed, isolated molecules, atoms numbered as in the SMILES, hydrogens last, ±0.4 kJ/mol):

CN(c1ccccc1)c1ccc2c(c1)CCCC2:

| conformer | shape | ΔE (kJ/mol) |
| --- | --- | --- |
| 1 | C1-N2-C3-C4 -2°; C1-N2-C9-C10 -71° | 0.00 |
| 2 | C1-N2-C3-C4 -4°; C1-N2-C9-C10 -70° | 0.24 |
| 3 | C1-N2-C3-C4 173°; C1-N2-C9-C10 111° | 0.62 |
| 4 | C1-N2-C3-C4 -68°; C1-N2-C9-C10 -5° | 1.73 |

CN(c1ccccc1)c1ccc2nsnc2c1:

| conformer | shape | ΔE (kJ/mol) |
| --- | --- | --- |
| 1 | C1-N2-C3-C4 -68°; C1-N2-C9-C10 171° | 0.00 |
| 2 | C1-N2-C3-C4 -10°; C1-N2-C9-C10 -63° | 7.85 |
| 3 | C1-N2-C3-C4 -167°; C1-N2-C9-C10 -120° | 8.29 |
| 4 | C1-N2-C3-C4 -112°; C1-N2-C9-C10 3° | 10.82 |
| 5 | C1-N2-C3-C4 -95°; C1-N2-C9-C10 12° | 11.55 |

CN(c1ccccc1)c1ccccc1NCc1ccsn1:

| conformer | shape | ΔE (kJ/mol) |
| --- | --- | --- |
| 1 | C1-N2-C3-C4 177°; C1-N2-C9-C10 -92°; C13-C14-N15-C16 -27°; C14-N15-C16-C17 -54°; N15-C16-C17-C18 -40° | 0.00 |
| 2 | C1-N2-C3-C4 180°; C1-N2-C9-C10 -96°; C13-C14-N15-C16 -18°; C14-N15-C16-C17 80°; N15-C16-C17-C18 32° | 1.74 |
| 3 | C1-N2-C3-C4 -165°; C1-N2-C9-C10 53°; C13-C14-N15-C16 -22°; C14-N15-C16-C17 -56°; N15-C16-C17-C18 -40° | 5.33 |
| 4 | C1-N2-C3-C4 176°; C1-N2-C9-C10 -84°; C13-C14-N15-C16 51°; C14-N15-C16-C17 66°; N15-C16-C17-C18 -82° | 5.38 |
| 5 | C1-N2-C3-C4 -179°; C1-N2-C9-C10 -98°; C13-C14-N15-C16 -21°; C14-N15-C16-C17 -175°; N15-C16-C17-C18 -57° | 6.28 |

CN(c1ccccc1)c1ccccn1:

| conformer | shape | ΔE (kJ/mol) |
| --- | --- | --- |
| 1 | C1-N2-C3-C4 -69°; C1-N2-C9-C10 177° | 0.00 |
| 2 | C1-N2-C3-C4 -45°; C1-N2-C9-C10 -7° | 8.64 |
| 3 | C1-N2-C3-C4 160°; C1-N2-C9-C10 -46° | 15.10 |
| 4 | C1-N2-C3-C4 12°; C1-N2-C9-C10 -104° | 20.48 |

CN(c1ccccc1)c1cn[nH]c1:

| conformer | shape | ΔE (kJ/mol) |
| --- | --- | --- |
| 1 | C1-N2-C3-C4 -1°; C1-N2-C9-C10 74° | 0.00 |
| 2 | C1-N2-C3-C4 -61°; C1-N2-C9-C10 171° | 2.74 |

CN(c1ccccc1)c1cnc(S(=O)(=O)[C@]23CC[C@H]2OCO3)cn1:

| conformer | shape | ΔE (kJ/mol) |
| --- | --- | --- |
| 1 | C1-N2-C3-C4 -111°; C1-N2-C9-C10 -177°; N11-C12-S13-O14 -49°; C12-S13-C16-C17 -76° | 0.00 |
| 2 | C1-N2-C3-C4 -68°; C1-N2-C9-C10 177°; N11-C12-S13-O14 178°; C12-S13-C16-C17 -77° | 0.15 |
| 3 | C1-N2-C3-C4 70°; C1-N2-C9-C10 -177°; N11-C12-S13-O14 174°; C12-S13-C16-C17 169° | 0.66 |
| 4 | C1-N2-C3-C4 -57°; C1-N2-C9-C10 173°; N11-C12-S13-O14 179°; C12-S13-C16-C17 177° | 2.99 |